**Reaction enthalpies from bond strengths, computed (gas phase, 298.15 K, bond dissociation enthalpies in kJ/mol, machine-learned potential, ±2 kJ/mol)**

COC(=O)c1cnccc1C1CC1 + ammonia (N) -> aminocyclopropane (NC1CC1) + 3-methoxycarbonylpyridine (COC(=O)c1cccnc1)
Broken: C-C in COC(=O)c1cnccc1C1CC1 466, N-H in ammonia (N) 449
Formed: C-N in aminocyclopropane (NC1CC1) 400, C-H in 3-methoxycarbonylpyridine (COC(=O)c1cccnc1) 474
ΔH = 915 - 874 = 41 kJ/mol